Electron affinities of radicals, calculated (isolated molecules, 298.15 K, ±0.5 kcal/mol):

radical,anion,electron affinity (kcal/mol)
[CH2]C(=O)CC#CCSC,[CH2-]C(=O)CC#CCSC,50.0
CSCC#CC[O],CSCC#CC[O-],52.8